Calculated positions (Å), relaxed positions (Å), forces (eV/Å, ±0.009) and work on the way back, half of force times distance (eV), distorted molecules. Atoms in the order of the SMILES, hydrogens last

**N#CC[C@@H]1C[C@@H]1C(N)=O**

17
positions, relaxed positions, forces, work
N 1.622 -1.434 -2.305 1.686 -1.392 -2.371 7.143 -3.484 -1.868 0.217
C 0.689 -0.910 -2.058 0.670 -0.948 -2.043 -7.704 2.745 1.914 0.035
C -0.647 -0.472 -1.643 -0.603 -0.401 -1.569 3.186 3.262 4.386 0.348
C -0.896 -0.776 -0.091 -0.868 -0.821 -0.142 0.167 -2.484 -1.669 0.101
C -1.660 0.142 0.840 -1.647 0.060 0.772 2.068 -2.419 -0.722 0.137
C -0.132 -0.123 1.031 -0.171 -0.121 1.009 -1.503 0.455 0.038 0.029
C 0.747 1.058 0.735 0.722 1.033 0.699 -3.423 1.563 -3.617 0.088
N 1.937 0.951 1.199 1.961 0.963 1.255 1.011 -3.083 2.358 0.060
O 0.407 2.007 -0.043 0.368 1.974 0.008 0.295 -2.079 2.111 0.082
H -1.404 -0.722 -2.240 -1.401 -0.759 -2.220 -2.765 -1.707 -2.267 0.005
H -0.610 0.634 -1.693 -0.559 0.684 -1.641 -0.027 -0.324 0.009 -0.009
H -0.962 -1.937 0.054 -0.981 -1.888 -0.004 -0.187 2.360 -0.065 0.061
H -2.357 -0.355 1.459 -2.327 -0.394 1.475 -0.490 -0.050 0.740 0.000
H -1.886 1.053 0.401 -1.924 1.033 0.393 -0.408 1.681 -0.401 -0.007
H 0.114 -0.838 1.827 0.135 -0.753 1.831 0.213 0.690 -0.272 0.031
H 2.252 0.075 1.570 2.304 0.090 1.608 -0.087 0.051 0.191 0.002
H 2.597 1.600 1.053 2.635 1.639 0.940 2.511 2.823 -0.867 0.152

Sum of the work: 1.333 eV. Energy above the relaxed shape: 1.359 eV

**C#C[C@@H](C=C)C[C@@H](C=C)C(N)=O**

25
positions, relaxed positions, forces, work
C 2.760 1.239 0.332 2.772 1.219 0.341 1.244 0.235 0.939 0.009
C 1.779 0.931 -0.276 1.799 0.932 -0.311 -0.803 -0.215 -0.713 0.004
C 0.616 0.572 -1.085 0.622 0.552 -1.100 0.444 -1.835 -0.104 0.020
C 1.014 0.360 -2.534 1.002 0.326 -2.538 0.271 -0.886 0.223 0.013
C 0.436 0.975 -3.568 0.437 0.967 -3.558 0.053 0.095 0.669 0.003
C -0.080 -0.743 -0.497 -0.044 -0.705 -0.518 0.666 1.365 -1.388 0.052
C -0.528 -0.531 0.920 -0.492 -0.526 0.939 2.365 -0.156 1.832 0.060
C -1.529 0.544 1.063 -1.543 0.537 1.067 -1.506 -2.098 -1.329 0.015
C -1.341 1.672 1.662 -1.347 1.705 1.677 1.908 2.283 1.573 0.044
C -1.059 -1.849 1.435 -1.070 -1.850 1.416 -1.724 0.449 -1.361 0.022
N -0.419 -2.423 2.459 -0.421 -2.432 2.457 -0.334 -1.344 0.740 0.006
O -2.055 -2.303 0.869 -2.037 -2.359 0.881 0.732 -0.346 0.821 0.021
H 3.629 1.466 0.915 3.632 1.491 0.901 -0.279 -0.008 -0.230 0.001
H -0.074 1.367 -1.038 -0.094 1.376 -1.054 -0.953 0.953 0.075 0.013
H 1.772 -0.436 -2.704 1.769 -0.418 -2.718 -0.469 0.737 0.096 0.007
H -0.342 1.716 -3.369 -0.326 1.717 -3.394 0.292 -0.205 -0.393 0.007
H 0.770 0.745 -4.568 0.721 0.760 -4.579 -0.247 0.155 -0.132 0.008
H 0.650 -1.551 -0.573 0.658 -1.540 -0.581 -0.121 -0.093 0.054 -0.001
H -0.936 -0.960 -1.140 -0.911 -0.958 -1.127 0.108 -0.118 0.122 0.002
H 0.401 -0.274 1.551 0.374 -0.251 1.544 -1.185 -0.083 -0.892 0.018
H -2.509 0.313 0.612 -2.499 0.304 0.612 0.522 0.152 0.171 0.002
H -0.362 1.943 2.137 -0.394 1.950 2.128 -0.977 -0.371 -0.507 0.017
H -2.091 2.425 1.688 -2.132 2.445 1.735 -0.513 0.395 0.098 0.017
H 0.327 -1.950 2.931 0.318 -1.961 2.941 -0.010 -0.066 0.034 0.001
H -0.812 -3.295 2.847 -0.798 -3.280 2.839 0.514 1.008 -0.397 0.013

Sum of the work: 0.374 eV. Energy above the relaxed shape: 0.377 eV

**C[S@@](=O)CC[C@H](Cl)CF**

19
positions, relaxed positions, forces, work
C -0.829 2.939 0.017 -0.804 2.879 -0.026 2.999 -1.566 -3.783 0.166
S -0.229 1.478 -1.011 -0.261 1.460 -0.978 -2.438 -0.052 0.247 0.044
O 1.203 1.348 -0.825 1.216 1.389 -0.818 1.967 0.246 0.224 0.019
C -0.973 0.179 0.043 -0.962 0.207 0.113 0.669 1.388 3.448 0.144
C -0.708 -1.250 -0.349 -0.726 -1.207 -0.408 1.063 2.126 -4.569 0.171
C 0.788 -1.650 -0.433 0.738 -1.622 -0.503 -2.544 1.077 -4.379 0.232
Cl 0.816 -3.291 -1.054 0.783 -3.344 -1.008 0.136 -1.130 0.021 0.028
C 1.525 -1.435 0.726 1.506 -1.438 0.782 3.402 2.725 4.005 0.076
F 0.875 -1.909 1.854 0.781 -1.938 1.855 -0.457 0.030 0.243 0.021
H -0.401 3.751 -0.507 -0.405 3.758 -0.525 0.245 1.002 -0.376 0.006
H -1.818 2.946 0.040 -1.892 2.918 -0.012 -4.297 0.123 0.064 0.156
H -0.391 2.790 0.898 -0.395 2.802 0.980 1.634 -0.372 3.703 0.146
H -0.452 0.312 1.131 -0.528 0.361 1.102 -1.310 0.126 -2.313 0.086
H -2.051 0.484 0.149 -2.035 0.405 0.164 0.859 -0.701 -0.147 0.033
H -1.232 -1.906 0.207 -1.229 -1.903 0.262 -1.619 -2.067 2.162 0.054
H -1.122 -1.349 -1.416 -1.181 -1.319 -1.392 0.606 -0.177 1.319 -0.005
H 1.236 -1.066 -1.276 1.262 -1.067 -1.277 -0.188 -0.293 0.961 -0.003
H 2.492 -1.943 0.750 2.457 -1.964 0.743 -0.011 0.151 -0.386 0.000
H 1.754 -0.260 0.884 1.675 -0.375 0.948 -0.715 -2.637 -0.445 0.166

Sum of the work: 1.540 eV. Energy above the relaxed shape: 1.535 eV